Geometry (calculated, gas phase, Å, at the energy minimum)

**CC(=O)N[C@H]1C[C@]2(S(=O)(=O)c3nonc3CN)COCC[C@@H]12, C12H18N4O5S**

Rotational constants (GHz): 0.502, 0.196, 0.172

40
CC(=O)N[C@H]1C[C@]2(S(=O)(=O)c3nonc3CN)COCC[C@@H]12
H 3.43 0.23 -0.78
H 0.26 -3.70 -1.86
H 0.49 -5.18 -0.92
O 2.23 -0.73 0.50
C -0.52 -3.65 0.11
N 1.87 -3.66 -0.56
H -2.99 4.54 -1.97
H 1.24 1.12 -1.49
N -1.08 -4.48 0.95
O -1.92 -3.74 1.74
C 2.73 0.51 -0.01
H 1.95 -2.65 -0.55
O -0.51 4.39 -0.72
N -1.59 2.46 -0.25
C 0.05 0.14 0.93
H -0.77 1.06 2.74
H 2.11 2.45 -0.72
H -1.69 4.05 -3.05
C 0.52 -4.09 -0.88
C -1.37 3.58 -1.00
C -1.05 -2.36 0.40
O -2.00 -0.25 -0.73
S -0.72 -0.81 -0.41
H 0.99 -1.71 1.74
C 1.66 1.48 -0.55
H 1.57 -0.16 2.39
H 2.16 -4.01 0.34
C 1.22 -0.67 1.49
C -0.71 2.20 0.86
H 1.22 1.76 1.47
C -2.28 3.74 -2.19
N -1.90 -2.43 1.38
H 3.27 1.02 0.79
H -0.60 3.12 1.42
O 0.20 -1.11 -1.46
C -1.05 0.93 1.70
C 0.64 1.51 0.56
H -2.84 2.84 -2.43
H -2.13 1.70 -0.63
H -2.07 0.54 1.64

**CC(=O)N[C@H]1C[C@@]2(S(=O)(=O)c3nonc3CN)COCC[C@H]12, C12H18N4O5S**

Rotational constants (GHz): 0.589, 0.171, 0.163

40
CC(=O)N[C@H]1C[C@@]2(S(=O)(=O)c3nonc3CN)COCC[C@H]12
N -0.98 3.90 -1.85
N -0.74 2.18 2.17
H -3.06 0.14 0.98
N -1.53 4.15 1.41
C -0.33 4.49 -0.68
H 1.38 -1.28 -1.97
H 2.06 -5.84 1.28
H -0.70 4.39 -2.68
H 1.99 -5.59 -0.47
O 0.28 -3.77 1.66
C 0.38 0.07 -0.57
N 1.56 -3.11 -0.07
C -0.18 2.45 1.03
O 1.79 2.25 -0.56
H 0.74 4.46 -0.84
C 1.36 -1.70 0.19
C 1.44 -5.48 0.46
H -0.55 -1.79 -0.63
H 2.57 -0.26 -1.11
H -0.62 5.53 -0.49
H 0.54 -6.10 0.43
H -2.71 -1.03 -0.31
C 1.61 -0.77 -1.03
C 1.03 -4.06 0.75
O 1.81 0.88 1.51
O -1.59 3.22 2.41
S 1.11 1.42 0.39
C -0.66 3.71 0.54
H -1.99 3.99 -1.76
O -1.85 0.84 -0.46
H -1.07 -0.17 -2.12
C -0.09 -1.19 0.17
C -1.16 -0.93 1.18
H -1.54 -1.86 1.62
C -2.27 -0.27 0.35
H -0.83 -0.28 1.99
C -0.79 0.60 -1.38
H 2.28 -3.38 -0.72
H -0.61 1.55 -1.88
H 1.91 -1.37 1.07

**CC(=O)C=C=CCC#N, C7H7NO**

Rotational constants (GHz): 3.578, 0.730, 0.634

16
CC(=O)C=C=CCC#N
H 1.06 0.21 -2.01
H -2.71 0.57 1.83
C 1.50 -0.66 -1.53
C 2.28 -0.24 -0.31
C -2.89 -0.41 0.00
C -1.00 1.02 0.61
O 3.46 -0.48 -0.18
H -1.60 -0.78 1.60
C 1.55 0.48 0.77
H 2.15 0.77 1.63
C 0.28 0.77 0.70
N -3.54 -0.78 -0.89
H 0.68 -1.32 -1.25
C -2.06 0.07 1.11
H 2.17 -1.16 -2.22
H -1.33 1.95 0.15

**CC(C)[C@H]1CCO[C@H]2CCCCC[C@@H]21, C13H24O**

Rotational constants (GHz): 0.985, 0.538, 0.391

38
CC(C)[C@H]1CCO[C@H]2CCCCC[C@@H]21
C 0.18 0.04 -0.23
H -0.26 3.30 -1.35
C -0.44 1.79 -2.85
H -0.30 -1.09 3.90
C -1.61 0.60 2.21
H -0.75 0.13 -4.16
H -2.15 -0.34 2.24
C 0.84 -0.89 -1.24
H -1.45 2.07 -0.97
C 0.49 -0.47 1.19
H 0.62 2.04 0.45
H -1.26 2.30 -3.36
H 0.75 -1.42 -3.28
C 0.05 -1.94 1.28
C 0.25 -0.18 3.70
C 0.56 1.50 -0.49
H 0.36 -2.38 2.23
C -0.45 2.22 -1.39
O 0.32 -2.21 -1.12
H 1.56 0.11 -3.00
H 1.58 -0.44 1.31
H -1.44 -0.12 -2.58
H 0.37 1.37 2.26
H 0.48 2.13 -3.32
C 0.64 -2.76 0.15
H -1.88 1.12 1.28
H 1.56 1.55 -0.93
C -0.57 0.28 -3.09
H -0.00 0.54 4.48
H 0.24 -3.77 0.15
H -0.90 -0.07 -0.38
H 1.32 -0.39 3.77
H -1.04 -2.00 1.22
C 0.69 -0.49 -2.71
H -1.96 1.21 3.04
C -0.10 0.39 2.32
H 1.73 -2.81 0.25
H 1.92 -0.93 -1.01

**CC(C)[C@H]1CCO[C@@H]2CCCCC[C@@H]21, C13H24O**

Rotational constants (GHz): 1.059, 0.493, 0.423

38
CC(C)[C@H]1CCO[C@@H]2CCCCC[C@@H]21
H -2.39 0.48 -0.01
H -1.38 1.16 3.57
C 0.68 -0.57 1.05
C 0.27 -2.58 -0.12
H -1.89 -0.38 1.44
H 1.05 1.66 3.68
H 1.27 -2.58 -0.56
H 1.07 1.99 1.96
H 0.15 1.52 -3.16
H -0.02 -0.64 3.05
H -2.75 2.00 1.78
C -0.25 0.23 0.14
H 1.02 -2.15 -3.13
H 1.70 -0.42 2.91
C -0.91 1.82 2.84
H 0.21 1.21 0.01
H 1.05 1.94 -1.70
C -0.36 -0.43 -1.25
H -0.01 -0.96 -3.92
C 0.56 1.41 2.74
H 1.79 -0.46 -1.52
H -1.36 2.58 0.89
H -1.18 0.05 -1.79
H -0.97 2.83 3.26
C 0.90 -0.21 -2.11
C -0.73 -1.91 -1.05
H 1.91 1.41 -3.13
O 0.29 -1.94 1.14
H -0.79 -2.44 -2.00
C 0.75 -0.09 2.50
H -1.71 -1.97 -0.58
C -1.71 1.78 1.55
C 1.01 1.25 -2.54
H 1.74 -0.81 -4.01
H 1.69 -0.54 0.61
C -1.63 0.46 0.78
C 0.91 -1.09 -3.36
H -0.01 -3.62 0.07

**CP(C)c1cccc(CN[C@H]2CC[C@H]([N+](=O)[O-])C[C@]2(N)CCO)c1, C17H28N3O3P**

Rotational constants (GHz): 0.500, 0.102, 0.096

52
CP(C)c1cccc(CN[C@H]2CC[C@H]([N+](=O)[O-])C[C@]2(N)CCO)c1
O -1.25 -2.66 -5.15
C 3.50 0.39 4.98
H -0.72 2.43 -1.79
H -2.68 -0.86 1.10
H 4.20 1.12 5.40
C -1.33 -0.25 -1.08
C 1.14 0.00 3.44
H -2.35 0.16 -4.24
C 2.89 2.08 2.83
C -1.80 -0.73 -3.95
H 2.38 -1.69 3.92
C -2.00 -0.03 1.29
H -0.22 1.94 0.24
C 1.49 -1.35 3.41
H -3.25 0.19 -1.90
H 4.02 -0.19 4.22
C -2.56 -1.55 -2.93
H 2.13 2.51 2.17
H -0.32 1.44 2.79
C -2.67 -0.71 -1.67
C -0.42 -0.40 -3.43
C 1.04 0.58 -1.73
H 1.52 -0.40 -1.82
H -0.75 2.05 -3.36
O -1.86 -0.91 -6.28
C 1.37 1.09 -0.33
H 3.47 1.35 2.28
H 3.18 -0.26 5.78
H 1.18 0.31 0.41
C -0.43 -1.86 2.05
H -2.34 1.28 -0.24
C -0.03 0.39 2.77
H 2.43 1.32 -0.29
H -3.55 -1.82 -3.30
H -1.04 -2.58 1.52
H 0.16 0.14 -4.18
H -2.55 0.70 1.89
H -3.23 -1.26 -0.91
H -2.01 -2.48 -2.74
C -0.80 -0.52 2.06
H 3.54 2.88 3.17
N -1.63 -1.50 -5.23
H -0.78 -1.11 -0.69
H 0.99 -3.32 2.72
N -1.59 0.66 0.05
C -0.44 0.44 -2.14
N -1.06 1.74 -2.45
P 2.07 1.32 4.30
C 0.71 -2.27 2.72
O 0.67 2.28 0.02
H 0.09 -1.34 -3.23
H 1.50 1.23 -2.47